Conformers of C=C(C)[C@H](Br)CCOC (calculated, gas phase, atoms numbered as in the SMILES, hydrogens last, machine-learned potential, ±0.1 kcal/mol)

{"conformer": "1", "shape": "C1-C2-C4-Br5 -112°; C2-C4-C6-C7 -171°; C4-C6-C7-O8 59°; C6-C7-O8-C9 -176°", "delta_e_kcal_per_mol": 0.00}
{"conformer": "2", "shape": "C1-C2-C4-Br5 -114°; C2-C4-C6-C7 -61°; C4-C6-C7-O8 -61°; C6-C7-O8-C9 178°", "delta_e_kcal_per_mol": 0.15}
{"conformer": "3", "shape": "C1-C2-C4-Br5 111°; C2-C4-C6-C7 -173°; C4-C6-C7-O8 58°; C6-C7-O8-C9 -177°", "delta_e_kcal_per_mol": 0.50}
{"conformer": "4", "shape": "C1-C2-C4-Br5 -111°; C2-C4-C6-C7 -171°; C4-C6-C7-O8 177°; C6-C7-O8-C9 180°", "delta_e_kcal_per_mol": 1.33}
{"conformer": "5", "shape": "C1-C2-C4-Br5 -112°; C2-C4-C6-C7 -61°; C4-C6-C7-O8 -178°; C6-C7-O8-C9 179°", "delta_e_kcal_per_mol": 1.34}